Distorted molecules: computed positions (Å) and forces (eV/Å, ±0.009); atoms in the order of the SMILES, hydrogens last

## CN(C)[C@](N)(C#N)C[SiH3]

Energy above the relaxed shape: 6.607 eV

22
positions, forces
C -1.414 1.470 0.137 -3.249 -11.257 8.646
N -0.177 0.677 0.823 -4.920 -6.904 -9.623
C 0.680 1.364 1.464 -2.129 5.966 5.900
C 0.595 0.040 -0.536 0.758 -1.571 5.583
N 1.812 -0.648 -0.009 1.561 1.612 -0.886
C 1.114 1.121 -1.351 0.780 2.774 -3.224
N 1.514 2.010 -2.048 -1.366 -2.908 2.535
C -0.301 -1.051 -1.031 1.556 4.078 -9.146
Si -1.039 -2.367 -0.166 1.333 -0.323 4.087
H -1.781 1.695 1.169 -0.839 0.884 -1.408
H -2.121 0.599 -0.345 1.955 2.724 1.006
H -1.052 2.140 -0.359 3.333 7.736 -5.863
H -0.300 1.645 2.364 3.541 0.612 -1.265
H 1.457 0.941 1.967 1.771 -1.753 1.382
H 1.008 2.179 0.905 0.958 2.408 -0.344
H 2.552 0.005 0.298 -0.746 -0.324 -0.608
H 1.777 -1.321 0.729 -1.200 -0.390 0.238
H -1.009 -0.364 -1.984 1.194 -2.319 3.002
H 0.393 -1.498 -1.916 -1.331 0.366 1.956
H -1.335 -3.418 -1.007 -0.663 -1.541 -1.288
H -2.103 -1.746 0.560 -1.041 -0.182 0.500
H 0.054 -2.840 0.918 -1.257 0.312 -1.182

## C#CC/C=C/C=N\OC(C)=O

Energy above the relaxed shape: 5.425 eV

20
positions, forces
C -1.472 -3.627 0.145 6.761 2.401 -7.879
C -0.718 -3.422 -0.811 -1.876 1.859 2.048
C 0.142 -2.795 -1.833 3.392 -0.651 2.765
C 0.756 -1.353 -1.812 -1.611 -1.714 0.811
C 0.314 -0.621 -0.800 -0.947 3.654 0.915
C 0.742 0.875 -0.766 2.246 -19.801 -17.218
N 0.691 1.620 -0.003 -3.309 18.516 18.794
O -0.365 1.248 1.027 -0.045 1.008 1.698
C -0.655 2.241 2.044 -1.612 -2.207 0.787
C 0.023 3.606 1.814 -2.683 -2.864 9.951
O -1.455 1.889 2.969 3.596 1.669 -4.119
H -2.071 -3.886 0.800 -5.245 -2.374 5.907
H 0.972 -3.508 -1.742 0.556 0.262 -0.522
H -0.214 -2.994 -2.740 -1.730 -0.637 -3.802
H 1.460 -0.984 -2.610 -0.977 -0.680 0.984
H -0.435 -0.805 0.024 1.070 -0.676 -1.370
H 1.426 1.095 -1.556 0.630 0.205 -0.850
H 1.039 3.564 1.887 2.658 -0.368 0.365
H -0.221 4.041 1.022 -2.357 3.362 -6.772
H -0.452 4.186 2.781 1.480 -0.966 -2.493